# Bond lengths and angles of CCO[C@H]1OC[C@@H]2[C@H](O1)O[C@@]2(Cl)SC, calculated (gas phase, atoms numbered as in the SMILES, hydrogens last)

bond,length (Å)
C1-C2,1.507
C2-O3,1.427
O3-C4,1.379
C4-O5,1.374
O5-C6,1.428
C6-C7,1.528
C7-C8,1.542
C8-O9,1.374
C8-O10,1.452
O10-C11,1.416
C11-Cl12,1.786
C11-S13,1.800
S13-C14,1.798
O9-C4,1.421
C11-C7,1.542

angle,value (degrees)
C1-C2-O3,107.3
C2-O3-C4,114.3
O3-C4-O5,108.7
O3-C4-O9,112.1
O5-C4-O9,111.2
C4-O5-C6,112.4
O5-C6-C7,110.8
C6-C7-C8,114.2
C6-C7-C11,118.9
C8-C7-C11,83.2
C7-C8-O9,119.6
C7-C8-O10,91.1
O9-C8-O10,114.1
C8-O9-C4,115.5